Reaction energies, calculated (isolated molecules, 298.15 K, from a machine-learned potential, ±3 kJ/mol)

reaction,heat of reaction (kJ/mol),Gibbs energy of reaction (kJ/mol)
CN(C)C1NC(=O)C1OC(F)(F)F + ClCl → CN(C)C1NC(=O)C1(Cl)OC(F)(F)F + Cl,-107.9,-105.2
CN(C)C1NC(=O)C1OC(F)(F)F + ClCl → CN(C)C1(Cl)NC(=O)C1OC(F)(F)F + Cl,-134.7,-132.0
COC(=O)C1C(=O)NC1C#N + ClCl → N#CC1NC(=O)C1C(=O)OCCl + Cl,-113.6,-110.1
COC(=O)C1C(=O)NC1C#N + ClCl → COC(=O)C1C(=O)NC1(Cl)C#N + Cl,-98.7,-95.6
COC(=O)C1CC(=O)N1 + ClCl → O=C1CC(C(=O)OCCl)N1 + Cl,-115.7,-112.3
COC(=O)C1CC(=O)N1 + ClCl → COC(=O)C1NC(=O)C1Cl + Cl,-106.6,-104.9
COC(=O)C1CNC1=O + ClCl → O=C1NCC1C(=O)OCCl + Cl,-116.9,-114.0
COC(=O)C1CNC1=O + ClCl → COC(=O)C1(Cl)CNC1=O + Cl,-100.9,-98.0